Reaction energies (calculated, isolated molecules, 298.15 K, machine-learned potential, ±0.03 eV)

reaction: type; reaction enthalpy (eV); Gibbs energy of reaction (eV)
C=CCC(=O)OCc1ccc(Cl)cc1 + Cl (hydrogen chloride) → C=CCC(=O)OCc1ccccc1 + ClCl (chlorine): reverse of the chlorination of the aromatic ring; 1.273; 1.249